Bond lengths and angles (calculated, isolated molecules, atoms numbered as in the SMILES, hydrogens last)

Cc1ccc([C@@H](O)CC(=O)CCl)cc1:

| bond | length (Å) |
| --- | --- |
| C1-C2 | 1.502 |
| C2:C3 | 1.391 |
| C3:C4 | 1.394 |
| C4:C5 | 1.388 |
| C5-C6 | 1.517 |
| C6-O7 | 1.407 |
| C6-C8 | 1.543 |
| C8-C9 | 1.508 |
| C9=O10 | 1.215 |
| C9-C11 | 1.513 |
| C11-Cl12 | 1.781 |
| C5:C13 | 1.397 |
| C13:C14 | 1.387 |
| C14:C2 | 1.398 |

| angle | value (degrees) |
| --- | --- |
| C1-C2-C3 | 121.4 |
| C1-C2-C14 | 120.5 |
| C3-C2-C14 | 118.0 |
| C2-C3-C4 | 121.3 |
| C3-C4-C5 | 120.4 |
| C4-C5-C6 | 121.7 |
| C4-C5-C13 | 118.6 |
| C6-C5-C13 | 119.6 |
| C5-C6-O7 | 113.1 |
| C5-C6-C8 | 109.7 |
| O7-C6-C8 | 111.1 |
| C6-C8-C9 | 108.4 |
| C8-C9-O10 | 121.0 |
| C8-C9-C11 | 119.3 |

N#C[C@@H](O)CC(=O)CCl:

| bond | length (Å) |
| --- | --- |
| N1#C2 | 1.156 |
| C2-C3 | 1.482 |
| C3-O4 | 1.401 |
| C3-C5 | 1.528 |
| C5-C6 | 1.510 |
| C6=O7 | 1.212 |
| C6-C8 | 1.514 |
| C8-Cl9 | 1.777 |

| angle | value (degrees) |
| --- | --- |
| N1-C2-C3 | 177.9 |
| C2-C3-O4 | 112.0 |
| C2-C3-C5 | 109.6 |
| O4-C3-C5 | 113.0 |
| C3-C5-C6 | 112.3 |
| C5-C6-O7 | 122.2 |
| C5-C6-C8 | 118.8 |
| O7-C6-C8 | 118.9 |
| C6-C8-Cl9 | 112.6 |